Calculated enthalpies of isomers (gas phase, 298.15 K, from a machine-learned potential, ±0.01 eV)

C9H17ClN2O

isomer: ΔH relative to the lowest isomer listed (eV)
- CN[C@@H]1CC[C@]2(Cl)N[C@@H](OC)C[C@H]12: 0.000
- CN[C@@H]1CC[C@@]2(Cl)N[C@@H](OC)C[C@@H]12: 0.089
- CN[C@@H]1CC[C@]2(Cl)N[C@@H](OC)C[C@@H]12: 0.483
- CN[C@@H]1CC[C@@]2(Cl)N[C@H](OC)C[C@H]12: 0.530

C5H8F2O3S

- CS(=O)(=O)/C=C/OCC(F)F: 0.000
- CS(=O)(=O)/C=C\OCC(F)F: 0.145

C13H13ClO2

- C=CCC(=O)/C=C/[C@@H](O)c1ccc(Cl)cc1: 0.000
- C=CCC(=O)/C=C\[C@@H](O)c1ccc(Cl)cc1: 0.001